Bond strengths (computed, isolated molecules, 298.15 K, ±0.02 eV):

CC1CCN(CN)C1:

{"bond": "C-H", "radicals_formed": "[CH2]C1CCN(CN)C1 + [H]", "bond_dissociation_enthalpy_ev": 4.403}
{"bond": "N-H", "radicals_formed": "CC1CCN(C[NH])C1 + [H]", "bond_dissociation_enthalpy_ev": 4.376}
{"bond": "C-H", "radicals_formed": "CC1[CH]CN(CN)C1 + [H]", "bond_dissociation_enthalpy_ev": 4.236}
{"bond": "C-H", "radicals_formed": "C[C]1CCN(CN)C1 + [H]", "bond_dissociation_enthalpy_ev": 4.148}
{"bond": "C-H", "radicals_formed": "CC1CCN([CH]N)C1 + [H]", "bond_dissociation_enthalpy_ev": 3.992}
{"bond": "C-H", "radicals_formed": "CC1[CH]N(CN)CC1 + [H]", "bond_dissociation_enthalpy_ev": 3.913}
{"bond": "C-H", "radicals_formed": "CC1C[CH]N(CN)C1 + [H]", "bond_dissociation_enthalpy_ev": 3.907}
{"bond": "C-C", "radicals_formed": "[CH3] + NCN1C[CH]CC1", "bond_dissociation_enthalpy_ev": 3.780}
{"bond": "C-N", "radicals_formed": "[CH2]N1CCC(C)C1 + [NH2]", "bond_dissociation_enthalpy_ev": 3.467}
{"bond": "C-N", "radicals_formed": "CC1CC[N]C1 + [CH2]N", "bond_dissociation_enthalpy_ev": 3.187}

OCCc1nnc[nH]1:

{"bond": "C-H", "radicals_formed": "OCCc1nn[c][nH]1 + [H]", "bond_dissociation_enthalpy_ev": 5.131}
{"bond": "C-C", "radicals_formed": "[CH2]CO + [c]1nnc[nH]1", "bond_dissociation_enthalpy_ev": 4.991}
{"bond": "O-H", "radicals_formed": "[O]CCc1nnc[nH]1 + [H]", "bond_dissociation_enthalpy_ev": 4.609}
{"bond": "N-H", "radicals_formed": "OCCC1=NN=C[N]1 + [H]", "bond_dissociation_enthalpy_ev": 4.406}
{"bond": "C-O", "radicals_formed": "[OH] + [CH2]Cc1nnc[nH]1", "bond_dissociation_enthalpy_ev": 4.224}
{"bond": "C-H", "radicals_formed": "O[CH]Cc1nnc[nH]1 + [H]", "bond_dissociation_enthalpy_ev": 4.112}
{"bond": "C-H", "radicals_formed": "OC[CH]c1nnc[nH]1 + [H]", "bond_dissociation_enthalpy_ev": 3.950}
{"bond": "C-C", "radicals_formed": "[CH2]O + [CH2]c1nnc[nH]1", "bond_dissociation_enthalpy_ev": 3.467}